## Bond lengths and angles, calculated (gas phase, atoms numbered as in the SMILES, hydrogens last)

### COc1ccccc1

bond    length (Å)
C1-O2   1.413
O2-C3   1.360
C3:C4   1.392
C4:C5   1.395
C5:C6   1.386
C6:C7   1.394
C7:C8   1.384
C8:C3   1.396
C1-H9   1.091
C1-H10  1.091
C1-H11  1.085
C4-H12  1.079
C5-H13  1.081
C6-H14  1.080
C7-H15  1.081
C8-H16  1.080

angle     value (degrees)
C1-O2-C3  116.9
O2-C3-C4  124.4
O2-C3-C8  115.6
C4-C3-C8  120.0
C3-C4-C5  119.3
C4-C5-C6  121.0
C5-C6-C7  119.2
C6-C7-C8  120.5
C7-C8-C3  120.0

### CC(=O)NCC(=O)CCN

bond     length (Å)
C1-C2    1.508
C2=O3    1.220
C2-N4    1.355
N4-C5    1.433
C5-C6    1.510
C6=O7    1.214
C6-C8    1.507
C8-C9    1.517
C9-N10   1.461
C1-H11   1.088
C1-H12   1.087
C1-H13   1.088
N4-H14   1.006
C5-H15   1.094
C5-H16   1.093
C8-H17   1.094
C8-H18   1.092
C9-H19   1.089
C9-H20   1.094
N10-H21  1.012
N10-H22  1.010

angle      value (degrees)
C1-C2-O3   122.4
C1-C2-N4   115.9
O3-C2-N4   121.6
C2-N4-C5   120.8
N4-C5-C6   110.2
C5-C6-O7   121.0
C5-C6-C8   116.2
O7-C6-C8   122.7
C6-C8-C9   113.0
C8-C9-N10  109.9

### Nc1ccc(/C=C/C=C/CC(=O)O)cc1

bond     length (Å)
N1-C2    1.395
C2:C3    1.394
C3:C4    1.387
C4:C5    1.398
C5-C6    1.460
C6=C7    1.346
C7-C8    1.447
C8=C9    1.340
C9-C10   1.492
C10-C11  1.507
C11=O12  1.202
C11-O13  1.350
C5:C14   1.401
C14:C15  1.383
C15:C2   1.399
N1-H16   1.006
N1-H17   1.006
C3-H18   1.082
C4-H19   1.083
C6-H20   1.086
C7-H21   1.084
C8-H22   1.086
C9-H23   1.083
C10-H24  1.095
C10-H25  1.090
O13-H26  0.965
C14-H27  1.081
C15-H28  1.083

angle        value (degrees)
N1-C2-C3     120.9
N1-C2-C15    120.5
C3-C2-C15    118.5
C2-C3-C4     120.3
C3-C4-C5     121.8
C4-C5-C6     119.3
C4-C5-C14    117.3
C6-C5-C14    123.4
C5-C6-C7     127.0
C6-C7-C8     123.0
C7-C8-C9     123.8
C8-C9-C10    123.5
C9-C10-C11   112.8
C10-C11-O12  126.2

### Nc1ccc(/C=C/C=C\CC(=O)O)cc1

bond     length (Å)
N1-C2    1.394
C2:C3    1.399
C3:C4    1.383
C4:C5    1.402
C5-C6    1.459
C6=C7    1.347
C7-C8    1.447
C8=C9    1.344
C9-C10   1.509
C10-C11  1.506
C11=O12  1.204
C11-O13  1.349
C5:C14   1.398
C14:C15  1.387
C15:C2   1.395
N1-H16   1.006
N1-H17   1.006
C3-H18   1.083
C4-H19   1.082
C6-H20   1.086
C7-H21   1.083
C8-H22   1.084
C9-H23   1.081
C10-H24  1.087
C10-H25  1.088
O13-H26  0.965
C14-H27  1.083
C15-H28  1.082

angle        value (degrees)
N1-C2-C3     120.5
N1-C2-C15    120.9
C3-C2-C15    118.5
C2-C3-C4     120.8
C3-C4-C5     121.2
C4-C5-C6     123.1
C4-C5-C14    117.5
C6-C5-C14    119.5
C5-C6-C7     126.4
C6-C7-C8     122.5
C7-C8-C9     125.2
C8-C9-C10    123.9
C9-C10-C11   110.7
C10-C11-O12  125.5

### Nc1ccc(/C=C\C=C/CC(=O)O)cc1

bond     length (Å)
N1-C2    1.395
C2:C3    1.396
C3:C4    1.387
C4:C5    1.399
C5-C6    1.466
C6=C7    1.348
C7-C8    1.453
C8=C9    1.342
C9-C10   1.496
C10-C11  1.505
C11=O12  1.202
C11-O13  1.350
C5:C14   1.399
C14:C15  1.385
C15:C2   1.397
N1-H16   1.006
N1-H17   1.006
C3-H18   1.082
C4-H19   1.081
C6-H20   1.084
C7-H21   1.083
C8-H22   1.082
C9-H23   1.081
C10-H24  1.089
C10-H25  1.095
O13-H26  0.965
C14-H27  1.082
C15-H28  1.082

angle        value (degrees)
N1-C2-C3     120.7
N1-C2-C15    120.7
C3-C2-C15    118.5
C2-C3-C4     120.7
C3-C4-C5     121.3
C4-C5-C6     123.0
C4-C5-C14    117.5
C6-C5-C14    119.5
C5-C6-C7     127.6
C6-C7-C8     126.0
C7-C8-C9     125.4
C8-C9-C10    125.1
C9-C10-C11   112.6
C10-C11-O12  126.4

### Nc1ccc(/C=C\C=C\CC(=O)O)cc1

bond     length (Å)
N1-C2    1.396
C2:C3    1.396
C3:C4    1.386
C4:C5    1.399
C5-C6    1.468
C6=C7    1.347
C7-C8    1.452
C8=C9    1.340
C9-C10   1.492
C10-C11  1.507
C11=O12  1.202
C11-O13  1.350
C5:C14   1.399
C14:C15  1.387
C15:C2   1.396
N1-H16   1.006
N1-H17   1.006
C3-H18   1.082
C4-H19   1.082
C6-H20   1.084
C7-H21   1.084
C8-H22   1.084
C9-H23   1.083
C10-H24  1.089
C10-H25  1.095
O13-H26  0.966
C14-H27  1.081
C15-H28  1.083

angle        value (degrees)
N1-C2-C3     120.6
N1-C2-C15    120.8
C3-C2-C15    118.5
C2-C3-C4     120.4
C3-C4-C5     121.6
C4-C5-C6     119.4
C4-C5-C14    117.4
C6-C5-C14    123.1
C5-C6-C7     127.7
C6-C7-C8     126.7
C7-C8-C9     122.8
C8-C9-C10    123.4
C9-C10-C11   112.8
C10-C11-O12  126.1